Computed acidities (gas phase, 298.15 K, from a machine-learned potential, ±0.02 eV)

CC(=O)OC1CCCCC1=O:

| ion formed | atom | deprotonation enthalpy (eV) |
| --- | --- | --- |
| CC(=O)O[C-]1CCCCC1=O | C | 15.552 |
| CC(=O)OC1CCC[CH-]C1=O | C | 15.687 |
| [CH2-]C(=O)OC1CCCCC1=O | C | 15.798 |

C#CC(=C)COC=CC(F)(F)F:

| ion formed | atom | deprotonation enthalpy (eV) |
| --- | --- | --- |
| [C-]#CC(=C)COC=CC(F)(F)F | C | 15.777 |

CC(=O)Oc1cncc(C(C)=O)c1:

| ion formed | atom | deprotonation enthalpy (eV) |
| --- | --- | --- |
| [CH2-]C(=O)Oc1cncc(C(C)=O)c1 | C | 15.277 |
| [CH2-]C(=O)c1cncc(OC(C)=O)c1 | C | 15.359 |

NCC1(Br)CCC1:

| ion formed | atom | deprotonation enthalpy (eV) |
| --- | --- | --- |
| [NH-]CC1(Br)CCC1 | N | 16.658 |

CS(=O)C#CCF:

| ion formed | atom | deprotonation enthalpy (eV) |
| --- | --- | --- |
| [CH2-]S(=O)C#CCF | C | 15.848 |